## Bond dissociation enthalpies, calculated (gas phase, 298.15 K, ±2 kJ/mol)

### OCCn1nnnc1F

bond: radicals formed, bond dissociation enthalpy (kJ/mol)
C-F: OCCn1[c]nnn1 + [F], 542
O-H: [O]CCn1nnnc1F + [H], 449
C-O: [OH] + [CH2]Cn1nnnc1F, 403
C-H: OC[CH]n1nnnc1F + [H], 403
C-N: [CH2]CO + FC1=NN=N[N]1, 400
C-H: O[CH]Cn1nnnc1F + [H], 398
C-C: [CH2]O + [CH2]n1nnnc1F, 354

### CC(=O)Oc1cc(-c2ccccc2)n[nH]1

C-C: CC(=O)Oc1c[c]n[nH]1 + [c]1ccccc1, 519
C-H: CC(=O)Oc1[c]c(-c2ccccc2)n[nH]1 + [H], 506
C-H: CC(=O)Oc1cc(-c2cc[c]cc2)n[nH]1 + [H], 472
C-H: CC(=O)Oc1cc(-c2c[c]ccc2)n[nH]1 + [H], 471
C-H: CC(=O)Oc1cc(-c2[c]cccc2)n[nH]1 + [H], 470
C-O: CC([O])=O + [c]1cc(-c2ccccc2)n[nH]1, 442
C-H: [CH2]C(=O)Oc1cc(-c2ccccc2)n[nH]1 + [H], 410
N-H: CC(=O)OC1=CC(c2ccccc2)=N[N]1 + [H], 404
C-C: [CH3] + O=[C]Oc1cc(-c2ccccc2)n[nH]1, 404
C-O: C[C]=O + [O]c1cc(-c2ccccc2)n[nH]1, 275

### O=C(CS)N=Cc1ccncc1

C-H: O=C(CS)N=Cc1[c]cncc1 + [H], 477
C-H: O=C(CS)N=Cc1c[c]ncc1 + [H], 451
C-C: [CH]=NC(=O)CS + [c]1ccncc1, 445
C-H: O=C(CS)N=[C]c1ccncc1 + [H], 421
S-H: O=C(C[S])N=Cc1ccncc1 + [H], 366
C-H: O=C([CH]S)N=Cc1ccncc1 + [H], 341
C-N: O=[C]CS + [N]=Cc1ccncc1, 327
C-S: [CH2]C(=O)N=Cc1ccncc1 + [SH], 285
C-C: O=[C]N=Cc1ccncc1 + [CH2]S, 242

### COC(=O)COC(=O)CCc1ccccc1

C-H: COC(=O)COC(=O)CCc1cc[c]cc1 + [H], 472
C-H: COC(=O)COC(=O)CCc1c[c]ccc1 + [H], 471
C-H: COC(=O)COC(=O)CCc1[c]cccc1 + [H], 470
C-C: [CH2]CC(=O)OCC(=O)OC + [c]1ccccc1, 433
C-O: COC(=O)C[O] + O=[C]CCc1ccccc1, 429
C-O: C[O] + O=[C]COC(=O)CCc1ccccc1, 422
C-H: [CH2]OC(=O)COC(=O)CCc1ccccc1 + [H], 419
C-C: COC(=O)CO[C]=O + [CH2]Cc1ccccc1, 405
C-H: COC(=O)COC(=O)[CH]Cc1ccccc1 + [H], 397
C-H: COC(=O)[CH]OC(=O)CCc1ccccc1 + [H], 391
C-C: CO[C]=O + [CH2]OC(=O)CCc1ccccc1, 384
C-O: [CH3] + [O]C(=O)COC(=O)CCc1ccccc1, 377
C-H: COC(=O)COC(=O)C[CH]c1ccccc1 + [H], 376
C-O: [CH2]C(=O)OC + [O]C(=O)CCc1ccccc1, 352
C-C: [CH2]C(=O)OCC(=O)OC + [CH2]c1ccccc1, 315

### C#CCC(O)C=C

C-H: [C]#CCC(O)C=C + [H], 558
C-C: [C]#C + [CH2]C(O)C=C, 530
C-H: [CH]=CC(O)CC#C + [H], 467
C-H: C#CCC(O)[C]=C + [H], 458
O-H: C#CCC([O])C=C + [H], 451
C-C: C#CC[CH]O + [CH]=C, 408
C-H: C#C[CH]C(O)C=C + [H], 381
C-O: C#CC[CH]C=C + [OH], 347
C-H: C#CC[C](O)C=C + [H], 340
C-C: C#C[CH2] + C=C[CH]O, 255

### CC(=O)c1cccnn1

C-H: CC(=O)c1[c]ccnn1 + [H], 476
C-H: CC(=O)c1c[c]cnn1 + [H], 467
C-H: CC(=O)c1cc[c]nn1 + [H], 457
C-H: [CH2]C(=O)c1cccnn1 + [H], 400
C-C: C[C]=O + [c]1cccnn1, 398
C-C: [CH3] + O=[C]c1cccnn1, 376

### CC(OCOC(=O)n1nc(C(F)(F)F)nc1Cl)SCB(O)O

B-O: CC(OCOC(=O)n1nc(C(F)(F)F)nc1Cl)SC[B]O + [OH], 611
C-F: CC(OCOC(=O)n1nc([C](F)F)nc1Cl)SCB(O)O + [F], 527
C-C: CC(OCOC(=O)n1n[c]nc1Cl)SCB(O)O + F[C](F)F, 468
O-H: CC(OCOC(=O)n1nc(C(F)(F)F)nc1Cl)SCB([O])O + [H], 465
C-H: [CH2]C(OCOC(=O)n1nc(C(F)(F)F)nc1Cl)SCB(O)O + [H], 425
C-H: CC(O[CH]OC(=O)n1nc(C(F)(F)F)nc1Cl)SCB(O)O + [H], 410
C-O: CC(OC[O])SCB(O)O + O=[C]n1nc(C(F)(F)F)nc1Cl, 408
C-Cl: CC(OCOC(=O)n1[c]nc(C(F)(F)F)n1)SCB(O)O + [Cl], 406
C-B: [CH2]SC(C)OCOC(=O)n1nc(C(F)(F)F)nc1Cl + O[B]O, 404
C-N: CC(OCO[C]=O)SCB(O)O + FC(F)(F)C1=N[N]C(Cl)=N1, 390
C-H: C[C](OCOC(=O)n1nc(C(F)(F)F)nc1Cl)SCB(O)O + [H], 390
C-O: [CH2]OC(C)SCB(O)O + [O]C(=O)n1nc(C(F)(F)F)nc1Cl, 389
C-O: CC([O])SCB(O)O + [CH2]OC(=O)n1nc(C(F)(F)F)nc1Cl, 380
C-C: [CH3] + O=C(OCO[CH]SCB(O)O)n1nc(C(F)(F)F)nc1Cl, 364
C-H: CC(OCOC(=O)n1nc(C(F)(F)F)nc1Cl)S[CH]B(O)O + [H], 356
C-O: C[CH]SCB(O)O + [O]COC(=O)n1nc(C(F)(F)F)nc1Cl, 329
C-S: CC([S])OCOC(=O)n1nc(C(F)(F)F)nc1Cl + [CH2]B(O)O, 294
C-S: C[CH]OCOC(=O)n1nc(C(F)(F)F)nc1Cl + OB(O)C[S], 290

### CNC(=O)C(N)c1ccncc1

C-H: CNC(=O)C(N)c1[c]cncc1 + [H], 471
N-H: C[N]C(=O)C(N)c1ccncc1 + [H], 457
C-H: CNC(=O)C(N)c1c[c]ncc1 + [H], 448
N-H: CNC(=O)C([NH])c1ccncc1 + [H], 428
C-N: C[NH] + NC([C]=O)c1ccncc1, 417
C-N: [CH3] + [NH]C(=O)C(N)c1ccncc1, 410
C-H: [CH2]NC(=O)C(N)c1ccncc1 + [H], 391
C-C: CNC(=O)[CH]N + [c]1ccncc1, 359
C-H: CNC(=O)[C](N)c1ccncc1 + [H], 333
C-N: CNC(=O)[CH]c1ccncc1 + [NH2], 311
C-C: CN[C]=O + N[CH]c1ccncc1, 289